Computed electron affinities of radicals (isolated molecules, 298.15 K, ±0.5 kcal/mol):

radical: anion; electron affinity (kcal/mol)
- CS[C](N)C(=O)OCC(C)=O: CS[C-](N)C(=O)OCC(C)=O; 36.2
- CSC(N)C(=O)O[CH]C(C)=O: CSC(N)C(=O)O[CH-]C(C)=O; 49.8
- [CH2]C(=O)COC(=O)C(N)SC: [CH2-]C(=O)COC(=O)C(N)SC; 56.6
- [C]#CC(=O)C(=O)Oc1ccccc1: [C-]#CC(=O)C(=O)Oc1ccccc1; 95.5